Conformers (computed, gas phase, atoms numbered as in the SMILES, hydrogens last, ±0.4 kJ/mol)

O=C(O)C[C@H]1C(=O)NC(=O)[C@@H]1Oc1ccccc1

conformer	shape	relative energy (kJ/mol)
1	O1-C2-O3-H19 1°; O1-C2-C4-C5 -3°; C2-C4-C5-C6 -58°; C9-C11-O12-C13 94°; C11-O12-C13-C14 -25°	0.0
2	O1-C2-O3-H19 2°; O1-C2-C4-C5 2°; C2-C4-C5-C6 -64°; C9-C11-O12-C13 161°; C11-O12-C13-C14 169°	6.3
3	O1-C2-O3-H19 1°; O1-C2-C4-C5 -2°; C2-C4-C5-C6 -60°; C9-C11-O12-C13 173°; C11-O12-C13-C14 -61°	8.0
4	O1-C2-O3-H19 1°; O1-C2-C4-C5 0°; C2-C4-C5-C6 -58°; C9-C11-O12-C13 -67°; C11-O12-C13-C14 -103°	9.1

C=CCCC#CN

conformer	shape	relative energy (kJ/mol)
1	C1-C2-C3-C4 -120°; C2-C3-C4-C5 -62°	0.0
2	C1-C2-C3-C4 -117°; C2-C3-C4-C5 -178°	0.6
3	C1-C2-C3-C4 1°; C2-C3-C4-C5 180°	1.5
4	C1-C2-C3-C4 118°; C2-C3-C4-C5 -65°	1.9
5	C1-C2-C3-C4 0°; C2-C3-C4-C5 -69°	2.9

COC(Cc1ccc([N+](=O)[O-])cc1)OC

conformer	shape	relative energy (kJ/mol)
1	C1-O2-C3-C4 -170°; O2-C3-C4-C5 70°; C3-C4-C5-C6 -87°; C7-C8-N9-O10 -1°; O2-C3-O14-C15 62°	0.0
2	C1-O2-C3-C4 60°; O2-C3-C4-C5 163°; C3-C4-C5-C6 -98°; C7-C8-N9-O10 180°; O2-C3-O14-C15 -66°	0.0
3	C1-O2-C3-C4 -178°; O2-C3-C4-C5 176°; C3-C4-C5-C6 84°; C7-C8-N9-O10 -180°; O2-C3-O14-C15 -122°	3.6
4	C1-O2-C3-C4 67°; O2-C3-C4-C5 66°; C3-C4-C5-C6 -78°; C7-C8-N9-O10 180°; O2-C3-O14-C15 -63°	3.8
5	C1-O2-C3-C4 172°; O2-C3-C4-C5 179°; C3-C4-C5-C6 -175°; C7-C8-N9-O10 -180°; O2-C3-O14-C15 -66°	5.1

CP(C)[C@H]1CN(C(F)F)[C@](COc2cnncn2)(NO)C1

conformer	shape	relative energy (kJ/mol)
1	C1-P2-C4-C5 -72°; C5-N6-C7-F8 59°; N6-C10-C11-O12 169°; C10-C11-O12-C13 95°; C11-O12-C13-C14 180°; hydrogen bond O20-H···N18 2.00 Å	0.0
2	C1-P2-C4-C5 172°; C5-N6-C7-F8 60°; N6-C10-C11-O12 178°; C10-C11-O12-C13 -110°; C11-O12-C13-C14 -179°	7.9
3	C1-P2-C4-C5 173°; C5-N6-C7-F8 165°; N6-C10-C11-O12 172°; C10-C11-O12-C13 -177°; C11-O12-C13-C14 180°	10.8
4	C1-P2-C4-C5 174°; C5-N6-C7-F8 -63°; N6-C10-C11-O12 60°; C10-C11-O12-C13 -164°; C11-O12-C13-C14 177°; hydrogen bond O20-H···N6 2.18 Å	11.5
5	C1-P2-C4-C5 173°; C5-N6-C7-F8 58°; N6-C10-C11-O12 169°; C10-C11-O12-C13 180°; C11-O12-C13-C14 179°	13.9

CP(C)[C@H]1CN(C(F)F)[C@@](COc2cnncn2)(NO)C1

conformer	shape	relative energy (kJ/mol)
1	C1-P2-C4-C5 73°; C5-N6-C7-F8 55°; N6-C10-C11-O12 180°; C10-C11-O12-C13 -175°; C11-O12-C13-C14 178°	0.0
2	C1-P2-C4-C5 -176°; C5-N6-C7-F8 50°; N6-C10-C11-O12 -176°; C10-C11-O12-C13 -175°; C11-O12-C13-C14 179°	4.6
3	C1-P2-C4-C5 72°; C5-N6-C7-F8 60°; N6-C10-C11-O12 -58°; C10-C11-O12-C13 -100°; C11-O12-C13-C14 176°	8.3
4	C1-P2-C4-C5 69°; C5-N6-C7-F8 -59°; N6-C10-C11-O12 66°; C10-C11-O12-C13 -167°; C11-O12-C13-C14 177°	15.2
5	C1-P2-C4-C5 73°; C5-N6-C7-F8 -168°; N6-C10-C11-O12 -132°; C10-C11-O12-C13 -80°; C11-O12-C13-C14 -175°; hydrogen bond N19-H···N18 2.19 Å	15.9

ONc1ncnc(O[C@]23CCCS[C@H]2CC[C@H]3C(F)F)n1

conformer	shape	relative energy (kJ/mol)
1	H22-O1-N2-C3 -12°; O1-N2-C3-N4 -167°; N6-C7-O8-C9 -11°; C7-O8-C9-C10 -52°; C16-C17-C18-F19 -60°; O8 on C9 axial; C17 on C9 equatorial; C15 on C14 axial; hydrogen bond O1-H···N21 1.97 Å	0.0
2	H22-O1-N2-C3 -110°; O1-N2-C3-N4 -155°; N6-C7-O8-C9 -180°; C7-O8-C9-C10 179°; C16-C17-C18-F19 -180°; O8 on C9 axial; C17 on C9 equatorial; C15 on C14 axial	0.4
3	H22-O1-N2-C3 12°; O1-N2-C3-N4 -17°; N6-C7-O8-C9 -3°; C7-O8-C9-C10 67°; C16-C17-C18-F19 -174°; O8 on C9 equatorial; C17 on C9 axial; C15 on C14 equatorial; hydrogen bond O1-H···N4 1.98 Å	1.0
4	H22-O1-N2-C3 -13°; O1-N2-C3-N4 16°; N6-C7-O8-C9 2°; C7-O8-C9-C10 175°; C16-C17-C18-F19 -73°; hydrogen bond O1-H···N4 1.98 Å	8.0